Ladder of single atoms of B and N, B6N10, calculated

Start (Å):
N (0.09, 1.39, 0.10); N (0.06, 2.59, -0.01); N (-0.01, 3.79, -0.03); B (0.08, 5.31, 0.02); B (0.05, 6.47, 0.01); N (-0.11, 7.73, 0.05); N (2.69, -0.07, -0.05); N (2.68, 1.23, -0.05); B (2.60, 2.71, -0.05); N (2.78, 3.78, -0.10); B (2.68, 5.16, -0.13); N (2.68, 6.41, -0.05); B (2.72, 7.57, -0.01); N (1.25, 1.47, -0.03); N (1.34, 3.97, 0.00); B (1.45, 6.59, -0.01)

Relaxed: B6N8 and N2
Energy released: 986 kcal/mol, ±2%

Relaxed positions (Å):
N 3.46 0.31 -0.27
N -3.37 3.94 -0.11
N -2.50 4.67 -0.12
B -1.44 5.60 -0.12
B -1.26 7.27 -0.18
N -0.17 7.98 -0.18
N 7.14 -1.12 0.29
N 6.65 -0.14 0.28
B 2.45 2.53 0.02
N 1.91 3.66 0.05
B 1.33 4.93 -0.02
N 1.98 6.28 -0.04
B 3.27 6.78 -0.03
N 3.02 1.26 0.26
N -0.03 5.39 -0.07
B 0.60 6.77 -0.11

Heated to 2200 K, 1.5 ps at each temperature: B6N4 and 3 N2

Snake of single atoms of H, O and Si, Si4H4O4

Start (Å):
Si (-0.04, -0.02, 0.12); O (0.73, 1.24, 0.06); H (2.01, 2.10, -0.01); Si (3.08, 1.09, 0.02); O (3.82, -0.13, 0.04); H (4.74, -1.41, 0.05); Si (6.05, -1.92, 0.02); O (6.99, -0.89, 0.08); H (7.89, 0.41, -0.04); Si (8.60, 1.68, -0.10); O (9.97, 1.84, 0.05); H (10.99, 0.58, 0.04)

Relaxed: Si4H4O4
Energy released: 1872 kJ/mol, ±2%

Relaxed positions (Å):
Si (4.62, 0.81, 2.48); O (4.71, 1.91, 1.24); H (4.14, 2.79, -1.09); Si (4.70, 1.63, -0.39); O (3.75, 0.27, -0.60); H (4.15, -2.27, -0.20); Si (4.71, -0.94, 0.06); O (4.73, -0.65, 1.69); H (6.67, -0.02, -2.34); Si (6.51, 0.22, -0.90); O (8.03, 0.33, -0.27); H (8.12, 0.49, 0.66)

Spiral of single atoms of S, S29

Start (Å):
S (-0.60, 1.12, -0.02); S (-2.19, -0.08, -0.05); S (-1.59, -2.07, -0.01); S (0.15, -3.09, -0.08); S (2.31, -2.76, -0.04); S (3.77, -1.21, -0.02); S (4.32, 0.94, 0.05); S (3.60, 2.86, 0.04); S (2.10, 4.39, 0.03); S (-0.01, 5.18, -0.04); S (-2.08, 4.93, 0.01); S (-3.91, 4.07, -0.01); S (-5.36, 2.41, -0.05); S (-6.13, 0.35, -0.00); S (-6.24, -1.72, 0.02); S (-5.47, -3.80, -0.02); S (-4.12, -5.43, 0.12); S (-2.41, -6.70, 0.04); S (-0.38, -7.21, -0.08); S (1.81, -7.26, -0.04); S (3.80, -6.61, -0.04); S (5.74, -5.30, 0.02); S (7.10, -3.69, -0.03); S (8.04, -1.89, 0.09); S (8.38, 0.43, -0.02); S (8.25, 2.47, -0.02); S (7.25, 4.46, 0.02); S (6.21, 6.29, 0.08); S (4.70, 7.79, -0.09)

Relaxed: S6, 2 S5, S4, S3 and 3 S2
Energy released: 19.6 eV, ±2%

Heated to 2200 K, 1.5 ps at each temperature: S6, S5, S4, 2 S3 and 4 S2

Table of single atoms of S and Zn, Zn8S14

Start (Å):
S -4.21 -2.87 -0.03
S -2.13 -2.86 0.04
S -0.17 -2.73 0.03
S 1.75 -2.87 0.05
S 3.84 -2.82 -0.02
Zn 4.29 -1.17 0.07
S 4.31 0.76 0.03
S 4.29 2.93 0.10
Zn 2.21 2.76 0.06
Zn 0.15 2.78 0.14
Zn -1.79 2.84 0.01
S -3.85 2.75 -0.02
S -4.18 1.23 0.09
Zn -4.40 -0.88 0.08
S -4.34 -2.90 -2.06
Zn -4.26 -2.84 -4.22
S -4.24 2.83 -2.04
Zn -4.26 2.83 -4.21
S 4.21 -2.81 -2.23
S 4.31 -2.82 -4.26
S 4.27 2.89 -2.11
Zn 4.23 2.79 -4.30

Relaxed: Zn8S14
Energy released: 2839 kJ/mol, ±2%